**Computed bond lengths and angles (gas phase, atoms numbered as in the SMILES, hydrogens last)**

CC(=O)c1ccnc(C(C)C)c1

bond: length (Å)
C1-C2: 1.506
C2=O3: 1.213
C2-C4: 1.500
C4:C5: 1.391
C5:C6: 1.391
C6:N7: 1.331
N7:C8: 1.342
C8-C9: 1.508
C9-C10: 1.527
C9-C11: 1.526
C8:C12: 1.391
C12:C4: 1.392

angle: value (degrees)
C1-C2-O3: 121.5
C1-C2-C4: 118.3
O3-C2-C4: 120.2
C2-C4-C5: 122.7
C2-C4-C12: 119.1
C5-C4-C12: 118.2
C4-C5-C6: 118.3
C5-C6-N7: 123.8
C6-N7-C8: 118.1
N7-C8-C9: 116.5
N7-C8-C12: 122.1
C9-C8-C12: 121.5
C8-C9-C10: 110.5
C8-C9-C11: 110.4

NC[C@H]1CCOc2cccc(C(O)(F)F)c21

bond: length (Å)
N1-C2: 1.469
C2-C3: 1.535
C3-C4: 1.527
C4-C5: 1.512
C5-O6: 1.431
O6-C7: 1.364
C7:C8: 1.393
C8:C9: 1.382
C9:C10: 1.391
C10:C11: 1.389
C11-C12: 1.518
C12-O13: 1.343
C12-F14: 1.351
C12-F15: 1.379
C11:C16: 1.405
C16-C3: 1.511
C16:C7: 1.400

angle: value (degrees)
N1-C2-C3: 111.0
C2-C3-C4: 110.7
C2-C3-C16: 111.0
C4-C3-C16: 107.0
C3-C4-C5: 109.8
C4-C5-O6: 113.5
C5-O6-C7: 120.2
O6-C7-C8: 114.8
O6-C7-C16: 123.6
C8-C7-C16: 121.5
C7-C8-C9: 119.6
C8-C9-C10: 120.2
C9-C10-C11: 120.1
C10-C11-C12: 117.9

CC[C@]12CCC[C@H]1C[C@H]1C[C@H]1O2

bond: length (Å)
C1-C2: 1.521
C2-C3: 1.525
C3-C4: 1.534
C4-C5: 1.525
C5-C6: 1.527
C6-C7: 1.535
C7-C8: 1.531
C8-C9: 1.510
C9-C10: 1.510
C10-C11: 1.492
C11-O12: 1.394
C7-C3: 1.563
C11-C9: 1.500
O12-C3: 1.442

angle: value (degrees)
C1-C2-C3: 113.5
C2-C3-C4: 112.9
C2-C3-C7: 111.9
C2-C3-O12: 110.2
C4-C3-C7: 105.4
C4-C3-O12: 105.5
C7-C3-O12: 110.8
C3-C4-C5: 105.2
C4-C5-C6: 102.1
C5-C6-C7: 103.7
C6-C7-C8: 111.4
C6-C7-C3: 105.1
C8-C7-C3: 111.1
C7-C8-C9: 110.5

CC[C@]12CCC[C@H]1C[C@H]1C[C@@H]1O2

bond: length (Å)
C1-C2: 1.522
C2-C3: 1.526
C3-C4: 1.553
C4-C5: 1.531
C5-C6: 1.527
C6-C7: 1.530
C7-C8: 1.564
C8-C9: 1.501
C9-C10: 1.526
C10-C11: 1.498
C11-O12: 1.390
C7-C3: 1.600
C11-C9: 1.476
O12-C3: 1.463

angle: value (degrees)
C1-C2-C3: 115.0
C2-C3-C4: 110.4
C2-C3-C7: 110.0
C2-C3-O12: 104.4
C4-C3-C7: 104.2
C4-C3-O12: 109.6
C7-C3-O12: 118.2
C3-C4-C5: 107.4
C4-C5-C6: 103.6
C5-C6-C7: 103.7
C6-C7-C8: 111.4
C6-C7-C3: 102.1
C8-C7-C3: 118.3
C7-C8-C9: 100.7

CC[C@]12CCC[C@H]1C[C@@H]1C[C@@H]1O2

bond: length (Å)
C1-C2: 1.522
C2-C3: 1.523
C3-C4: 1.540
C4-C5: 1.526
C5-C6: 1.526
C6-C7: 1.533
C7-C8: 1.527
C8-C9: 1.513
C9-C10: 1.508
C10-C11: 1.494
C11-O12: 1.394
C7-C3: 1.563
C11-C9: 1.501
O12-C3: 1.436

angle: value (degrees)
C1-C2-C3: 114.5
C2-C3-C4: 110.7
C2-C3-C7: 112.3
C2-C3-O12: 104.6
C4-C3-C7: 105.1
C4-C3-O12: 112.1
C7-C3-O12: 112.2
C3-C4-C5: 104.9
C4-C5-C6: 102.2
C5-C6-C7: 103.7
C6-C7-C8: 114.3
C6-C7-C3: 105.5
C8-C7-C3: 111.7
C7-C8-C9: 109.4

CO[C@H]1C[C@H]2CCS[C@H]21

bond: length (Å)
C1-O2: 1.413
O2-C3: 1.395
C3-C4: 1.530
C4-C5: 1.548
C5-C6: 1.520
C6-C7: 1.525
C7-S8: 1.813
S8-C9: 1.802
C9-C3: 1.563
C9-C5: 1.561

angle: value (degrees)
C1-O2-C3: 111.9
O2-C3-C4: 113.1
O2-C3-C9: 118.8
C4-C3-C9: 90.1
C3-C4-C5: 90.4
C4-C5-C6: 116.1
C4-C5-C9: 89.5
C6-C5-C9: 110.1
C5-C6-C7: 106.9
C6-C7-S8: 105.1
C7-S8-C9: 93.3
S8-C9-C3: 117.7
S8-C9-C5: 107.8
C3-C9-C5: 88.7